## Isomers, calculated (gas phase, 298.15 K)

### C10H7N (±2 kJ/mol)

isomer: ΔH relative to the lowest isomer listed (kJ/mol)
- C#Cc1cccc(N)c1C#C: 139.4
- C#CCc1cccc(C#N)c1: 29.1
- C#Cc1cccc(CC#N)c1: 23.8
- C#Cc1ccc(CC#N)cc1: 23.6
- C#Cc1cccc(C)c1C#N: 7.3
- C#Cc1ccc(C#N)c(C)c1: 4.0
- CC#Cc1cccc(C#N)c1: 0.0

### C9H11NOS (±0.9 kJ/mol)

- COc1ccc(C/N=C/S)cc1: 1.0
- COc1ccc(C/N=C\S)cc1: 0.0